Bond lengths and angles, computed (gas phase, atoms numbered as in the SMILES, hydrogens last)

C=C[C@H]1C[C@H](S(=O)(=O)Nc2nnc(N(C)C)[nH]2)N[C@H]2CCC[C@H]12:

bond	length (Å)
C1=C2	1.332
C2-C3	1.496
C3-C4	1.538
C4-C5	1.528
C5-S6	1.828
S6=O7	1.427
S6=O8	1.435
S6-N9	1.656
N9-C10	1.396
C10:N11	1.295
N11:N12	1.397
N12:C13	1.309
C13-N14	1.375
N14-C15	1.455
N14-C16	1.453
C13:N17	1.370
C5-N18	1.438
N18-C19	1.457
C19-C20	1.519
C20-C21	1.548
C21-C22	1.552
C22-C23	1.525
C23-C3	1.522
N17:C10	1.362
C23-C19	1.519
C1-H24	1.080
C1-H25	1.082
C2-H26	1.087
C3-H27	1.092
C4-H28	1.093
C4-H29	1.091
C5-H30	1.094
N9-H31	1.011
C15-H32	1.085
C15-H33	1.087
C15-H34	1.095
C16-H35	1.096
C16-H36	1.087
C16-H37	1.088
N17-H38	1.005
N18-H39	1.013
C19-H40	1.101
C20-H41	1.091
C20-H42	1.089
C21-H43	1.088
C21-H44	1.088
C22-H45	1.088
C22-H46	1.092
C23-H47	1.098

angle	value (degrees)
C1-C2-C3	124.5
C2-C3-C4	110.0
C2-C3-C23	112.2
C4-C3-C23	107.6
C3-C4-C5	114.6
C4-C5-S6	111.5
C4-C5-N18	112.9
S6-C5-N18	111.6
C5-S6-O7	112.2
C5-S6-O8	105.9
C5-S6-N9	105.6
O7-S6-O8	120.9
O7-S6-N9	105.5
O8-S6-N9	105.6

C=C[C@H]1C[C@@H](S(=O)(=O)Nc2nnc(N(C)C)[nH]2)N[C@H]2CCC[C@@H]12:

bond	length (Å)
C1=C2	1.332
C2-C3	1.498
C3-C4	1.533
C4-C5	1.521
C5-S6	1.796
S6=O7	1.423
S6=O8	1.433
S6-N9	1.651
N9-C10	1.398
C10:N11	1.295
N11:N12	1.398
N12:C13	1.309
C13-N14	1.377
N14-C15	1.453
N14-C16	1.455
C13:N17	1.369
C5-N18	1.445
N18-C19	1.466
C19-C20	1.522
C20-C21	1.541
C21-C22	1.547
C22-C23	1.539
C23-C3	1.533
N17:C10	1.359
C23-C19	1.527
C1-H24	1.083
C1-H25	1.080
C2-H26	1.086
C3-H27	1.096
C4-H28	1.090
C4-H29	1.092
C5-H30	1.102
N9-H31	1.011
C15-H32	1.097
C15-H33	1.087
C15-H34	1.088
C16-H35	1.085
C16-H36	1.095
C16-H37	1.087
N17-H38	1.005
N18-H39	1.013
C19-H40	1.099
C20-H41	1.091
C20-H42	1.091
C21-H43	1.088
C21-H44	1.089
C22-H45	1.089
C22-H46	1.089
C23-H47	1.094

angle	value (degrees)
C1-C2-C3	124.3
C2-C3-C4	110.4
C2-C3-C23	111.8
C4-C3-C23	110.6
C3-C4-C5	110.1
C4-C5-S6	111.1
C4-C5-N18	110.6
S6-C5-N18	108.1
C5-S6-O7	108.4
C5-S6-O8	107.1
C5-S6-N9	107.3
O7-S6-O8	121.8
O7-S6-N9	105.7
O8-S6-N9	105.9

C=C[C@@H]1C[C@H](S(C)(=O)=O)C1:

bond	length (Å)
C1=C2	1.333
C2-C3	1.486
C3-C4	1.552
C4-C5	1.541
C5-S6	1.768
S6-C7	1.766
S6=O8	1.435
S6=O9	1.436
C5-C10	1.543
C10-C3	1.551
C1-H11	1.082
C1-H12	1.080
C2-H13	1.086
C3-H14	1.091
C4-H15	1.090
C4-H16	1.087
C5-H17	1.089
C7-H18	1.087
C7-H19	1.087
C7-H20	1.086
C10-H21	1.085
C10-H22	1.090

angle	value (degrees)
C1-C2-C3	124.3
C2-C3-C4	118.1
C2-C3-C10	118.1
C4-C3-C10	88.1
C3-C4-C5	88.3
C4-C5-S6	118.1
C4-C5-C10	88.8
S6-C5-C10	114.2
C5-S6-C7	103.7
C5-S6-O8	108.1
C5-S6-O9	108.1
C7-S6-O8	108.4
C7-S6-O9	107.7
O8-S6-O9	119.8

C=C[C@H]1C[C@@H](SC)O[C@H]1C(C)=O:

bond	length (Å)
C1=C2	1.332
C2-C3	1.499
C3-C4	1.535
C4-C5	1.532
C5-S6	1.808
S6-C7	1.801
C5-O8	1.424
O8-C9	1.422
C9-C10	1.518
C10-C11	1.499
C10=O12	1.211
C9-C3	1.539
C1-H13	1.080
C1-H14	1.082
C2-H15	1.085
C3-H16	1.089
C4-H17	1.090
C4-H18	1.088
C5-H19	1.091
C7-H20	1.086
C7-H21	1.087
C7-H22	1.088
C9-H23	1.095
C11-H24	1.085
C11-H25	1.090
C11-H26	1.089

angle	value (degrees)
C1-C2-C3	123.3
C2-C3-C4	112.7
C2-C3-C9	113.6
C4-C3-C9	99.7
C3-C4-C5	103.8
C4-C5-S6	111.1
C4-C5-O8	106.6
S6-C5-O8	111.2
C5-S6-C7	98.0
C5-O8-C9	109.9
O8-C9-C10	111.4
O8-C9-C3	105.9
C10-C9-C3	113.3
C9-C10-C11	118.2

C=C[C@H]1C[C@@H](SC)O[C@@H]1C(C)=O:

bond	length (Å)
C1=C2	1.331
C2-C3	1.491
C3-C4	1.538
C4-C5	1.537
C5-S6	1.807
S6-C7	1.800
C5-O8	1.421
O8-C9	1.418
C9-C10	1.514
C10-C11	1.502
C10=O12	1.211
C9-C3	1.538
C1-H13	1.082
C1-H14	1.080
C2-H15	1.085
C3-H16	1.093
C4-H17	1.091
C4-H18	1.087
C5-H19	1.088
C7-H20	1.086
C7-H21	1.087
C7-H22	1.088
C9-H23	1.095
C11-H24	1.089
C11-H25	1.085
C11-H26	1.090

angle	value (degrees)
C1-C2-C3	124.2
C2-C3-C4	114.1
C2-C3-C9	114.4
C4-C3-C9	100.8
C3-C4-C5	104.3
C4-C5-S6	108.9
C4-C5-O8	106.6
S6-C5-O8	112.5
C5-S6-C7	98.7
C5-O8-C9	107.2
O8-C9-C10	110.7
O8-C9-C3	103.8
C10-C9-C3	112.3
C9-C10-C11	117.6